Effects of one substituent (calculated, gas phase, 298.15 K, ±0.02 eV):

Bond dissociation enthalpy

substituent: molecule, product, bond dissociation enthalpy (eV)
tert-butyl: CC(C)(C)N1CCOC(C(N)=O)C1, CC(C)(C)N1[CH]COC(C(N)=O)C1 + [H], 3.987
vinyl: C=CN1CCOC(C(N)=O)C1, C=CN1[CH]COC(C(N)=O)C1 + [H], 3.997
ethyl: CCN1CCOC(C(N)=O)C1, CCN1[CH]COC(C(N)=O)C1 + [H], 4.027
dimethylamino: CN(C)N1CCOC(C(N)=O)C1, CN(C)N1[CH]COC(C(N)=O)C1 + [H], 4.036
cyclopropyl: NC(=O)C1CN(C2CC2)CCO1, NC(=O)C1CN(C2CC2)[CH]CO1 + [H], 4.049
methylthio: CSN1CCOC(C(N)=O)C1, CSN1[CH]COC(C(N)=O)C1 + [H], 4.064
amino: NC(=O)C1CN(N)CCO1, NC(=O)C1CN(N)[CH]CO1 + [H], 4.073
ethynyl: C#CN1CCOC(C(N)=O)C1, C#CN1[CH]COC(C(N)=O)C1 + [H], 4.091
nitro: NC(=O)C1CN([N+](=O)[O-])CCO1, NC(=O)C1CN([N+](=O)[O-])[CH]CO1 + [H], 4.103
methoxy: CON1CCOC(C(N)=O)C1, CON1[CH]COC(C(N)=O)C1 + [H], 4.163
acetoxy: CC(=O)ON1CCOC(C(N)=O)C1, CC(=O)ON1[CH]COC(C(N)=O)C1 + [H], 4.214
fluoro: NC(=O)C1CN(F)CCO1, NC(=O)C1CN(F)[CH]CO1 + [H], 4.220

substituent: molecule, product, bond dissociation enthalpy (eV)
methylthio: CSc1cccc(CCCN)c1, CSc1[c]c(CCCN)ccc1 + [H], 4.813
tert-butyl: CC(C)(C)c1cccc(CCCN)c1, CC(C)(C)c1[c]c(CCCN)ccc1 + [H], 4.829
methyl: Cc1cccc(CCCN)c1, Cc1[c]c(CCCN)ccc1 + [H], 4.866
phenyl: NCCCc1cccc(-c2ccccc2)c1, NCCCc1[c]c(-c2ccccc2)ccc1 + [H], 4.871
methoxy: COc1cccc(CCCN)c1, COc1[c]c(CCCN)ccc1 + [H], 4.881
H: NCCCc1ccccc1, NCCCc1[c]cccc1 + [H], 4.884
hydroxy: NCCCc1cccc(O)c1, NCCCc1[c]c(O)ccc1 + [H], 4.914
bromo: NCCCc1cccc(Br)c1, NCCCc1[c]c(Br)ccc1 + [H], 4.932
trifluoromethyl: NCCCc1cccc(C(F)(F)F)c1, NCCCc1[c]c(C(F)(F)F)ccc1 + [H], 4.935
acetoxy: CC(=O)Oc1cccc(CCCN)c1, CC(=O)Oc1[c]c(CCCN)ccc1 + [H], 4.948
carboxy: NCCCc1cccc(C(=O)O)c1, NCCCc1[c]c(C(=O)O)ccc1 + [H], 4.965
fluoro: NCCCc1cccc(F)c1, NCCCc1[c]c(F)ccc1 + [H], 4.981

Proton affinity

substituent: molecule, product, proton affinity (eV)
methylsulfonyl: CS(=O)(=O)CNCC1CC1, CS(=O)(=O)C[NH2+]CC1CC1, 9.505
acetoxy: CC(=O)OCNCC1CC1, CC(=O)OC[NH2+]CC1CC1, 9.673
methoxy: COCNCC1CC1, COC[NH2+]CC1CC1, 9.739
methylthio: CSCNCC1CC1, CSC[NH2+]CC1CC1, 9.810
vinyl: C=CCNCC1CC1, C=CC[NH2+]CC1CC1, 9.924
acetyl: CC(=O)CNCC1CC1, CC(=O)C[NH2+]CC1CC1, 9.931
carbamoyl: NC(=O)CNCC1CC1, NC(=O)C[NH2+]CC1CC1, 9.937
methyl: CCNCC1CC1, CC[NH2+]CC1CC1, 9.959
dimethylamino: CN(C)CNCC1CC1, CN(C)C[NH2+]CC1CC1, 9.985
amino: NCNCC1CC1, NC[NH2+]CC1CC1, 10.004
phenyl: c1ccc(CNCC2CC2)cc1, c1ccc(C[NH2+]CC2CC2)cc1, 10.042
cyclopropyl: C1CC1CNCC1CC1, C1CC1C[NH2+]CC1CC1, 10.044